Proton affinities of C=Cc1cc([SiH3])[nH]n1 (computed, gas phase, 298.15 K, from a machine-learned potential, ±1.9 kJ/mol):

| ion formed | atom | proton affinity (kJ/mol) |
| --- | --- | --- |
| C=Cc1cc([SiH3])[nH][nH+]1 | N | 913.7 |